# Reaction thermochemistry (computed, isolated molecules, 298.15 K, from a machine-learned potential, ±3 kJ/mol)

| reaction | type | reaction enthalpy (kJ/mol) | Gibbs energy of reaction (kJ/mol) |
| --- | --- | --- | --- |
| CC(C)CCCCC1CC1 + hydrogen ([H][H]) → CC(C)CCCCC(C)C | opening of the three-membered ring with hydrogen | -156.1 | -120.9 |